## Conformers of CO[C@](C)(O)O[C@H](Oc1ncc(C)nn1)c1cnccn1 (computed, gas phase, atoms numbered as in the SMILES, hydrogens last, from a machine-learned potential, ±0.004 eV)

conformer	shape	relative energy (eV)
1	C1-O2-C3-C4 61°; O2-C3-O5-H28 -74°; O2-C3-O6-C7 164°; C3-O6-C7-O8 -140°; O6-C7-O8-C9 70°; hydrogen bond O5-H···N15 1.92 Å	0.000
2	C1-O2-C3-C4 -60°; O2-C3-O5-H28 -61°; O2-C3-O6-C7 142°; C3-O6-C7-O8 -129°; O6-C7-O8-C9 69°; hydrogen bond O5-H···N15 1.93 Å	0.011
3	C1-O2-C3-C4 -53°; O2-C3-O5-H28 5°; O2-C3-O6-C7 54°; C3-O6-C7-O8 -99°; O6-C7-O8-C9 164°	0.031
4	C1-O2-C3-C4 171°; O2-C3-O5-H28 -101°; O2-C3-O6-C7 -57°; C3-O6-C7-O8 -88°; O6-C7-O8-C9 -66°	0.107
5	C1-O2-C3-C4 -69°; O2-C3-O5-H28 -52°; O2-C3-O6-C7 156°; C3-O6-C7-O8 -90°; O6-C7-O8-C9 168°	0.154